Calculated reaction enthalpies from bond strengths (gas phase, 298.15 K, bond dissociation enthalpies in kcal/mol, ±0.6 kcal/mol)

COC(=O)c1cncc(C(=O)O)c1 + ClCl (chlorine) -> O=C(O)Cl + COC(=O)c1cncc(Cl)c1; broken C-C in COC(=O)c1cncc(C(=O)O)c1 106.1, Cl-Cl in ClCl (chlorine) 57.8; formed C-Cl in O=C(O)Cl 84.1, C-Cl in COC(=O)c1cncc(Cl)c1 96.3; ΔH 163.9 - 180.4 = -16.5 kcal/mol

Fc1ccc(CC(F)Cl)cc1 + ClCl (chlorine) -> FC(Cl)Cl + Fc1ccc(CCl)cc1; broken C-C in Fc1ccc(CC(F)Cl)cc1 80.0, Cl-Cl in ClCl (chlorine) 57.8; formed C-Cl in FC(Cl)Cl 80.5, C-Cl in Fc1ccc(CCl)cc1 71.6; ΔH 137.8 - 152.1 = -14.3 kcal/mol

Cc1ccc(C2CCC(N)CC2)cc1 + N (ammonia) -> Cc1ccc(N)cc1 + NC1CCCCC1 (aminocyclohexane); broken C-C in Cc1ccc(C2CCC(N)CC2)cc1 102.3, N-H in N (ammonia) 107.2; formed C-N in Cc1ccc(N)cc1 103.7, C-H in NC1CCCCC1 (aminocyclohexane) 99.1; ΔH 209.5 - 202.8 = 6.7 kcal/mol